Torsional energies (computed, gas phase, the rest relaxed at each angle, atoms numbered as in the SMILES, hydrogens last, machine-learned potential, ±0.1 kcal/mol)

O=[N+]([O-])c1cccs1

O1-N2-C4-C5 angle (degrees): relative energy (kcal/mol)
- -165: 0.4
- -150: 1.5
- -135: 3.2
- -120: 5.2
- -105: 6.9
- -90: 7.7
- -75: 7.0
- -60: 5.2
- -45: 3.2
- -30: 1.5
- -15: 0.4
- 0: 0.0
- 15: 0.4
- 30: 1.5
- 45: 3.2
- 60: 5.2
- 75: 7.0
- 90: 7.7
- 105: 6.9
- 120: 5.2
- 135: 3.2
- 150: 1.5
- 165: 0.4
- 180: 0.0

C[C@@H](F)C(C)(C)C

C1-C2-C4-C5 angle (degrees): relative energy (kcal/mol)
- -165: 0.5
- -150: 2.2
- -135: 4.7
- -120: 6.0
- -105: 5.0
- -90: 2.6
- -75: 0.6
- -60: 0.0
- -45: 0.5
- -30: 2.0
- -15: 4.4
- 0: 6.0
- 15: 5.1
- 30: 2.7
- 45: 0.8
- 60: 0.0
- 75: 0.4
- 90: 2.0
- 105: 4.4
- 120: 6.0
- 135: 5.1
- 150: 2.6
- 165: 0.7
- 180: 0.0

CO[C@@H](F)Cl

C1-O2-C3-F4 angle (degrees): relative energy (kcal/mol)
- -165: 3.3
- -150: 4.9
- -135: 5.8
- -120: 5.5
- -105: 4.1
- -90: 2.3
- -75: 0.7
- -60: 0.0
- -45: 0.5
- -30: 2.1
- -15: 4.2
- 0: 5.7
- 15: 6.0
- 30: 5.0
- 45: 3.6
- 60: 2.5
- 75: 2.4
- 90: 3.1
- 105: 3.9
- 120: 4.2
- 135: 3.7
- 150: 2.7
- 165: 1.9
- 180: 2.1

Oc1cc([C@@H]2CO2)ccn1

C3-C4-C5-C6 angle (degrees): relative energy (kcal/mol)
- -165: 1.3
- -150: 0.4
- -135: 0.0
- -120: 0.1
- -105: 0.5
- -90: 1.3
- -75: 2.0
- -60: 2.4
- -45: 2.6
- -30: 2.6
- -15: 2.6
- 0: 2.3
- 15: 1.6
- 30: 0.7
- 45: 0.1
- 60: 0.1
- 75: 0.5
- 90: 1.1
- 105: 1.9
- 120: 2.6
- 135: 2.9
- 150: 2.9
- 165: 2.7
- 180: 2.2

OCC#CCS

H7-O1-C2-C3 angle (degrees): relative energy (kcal/mol)
- -165: 1.8
- -150: 2.0
- -135: 2.2
- -120: 2.1
- -105: 1.6
- -90: 1.0
- -75: 0.4
- -60: 0.0
- -45: 0.0
- -30: 0.2
- -15: 0.5
- 0: 0.7
- 15: 0.5
- 30: 0.2
- 45: 0.0
- 60: 0.0
- 75: 0.4
- 90: 1.0
- 105: 1.6
- 120: 2.1
- 135: 2.2
- 150: 2.0
- 165: 1.8
- 180: 1.7

CC(C)C1C=CCC=C1

C1-C2-C4-C5 angle (degrees): relative energy (kcal/mol)
- -165: 1.2
- -150: 2.3
- -135: 3.8
- -120: 4.5
- -105: 3.4
- -90: 1.5
- -75: 0.2
- -60: 0.0
- -45: 1.0
- -30: 3.1
- -15: 5.7
- 0: 7.2
- 15: 5.7
- 30: 3.1
- 45: 1.0
- 60: 0.0
- 75: 0.2
- 90: 1.5
- 105: 3.4
- 120: 4.5
- 135: 3.8
- 150: 2.3
- 165: 1.2
- 180: 0.8